Conformers of COC(=O)[C@H]1CC[C@H]1[Si](C)(C)C (calculated, isolated molecules, atoms numbered as in the SMILES, hydrogens last, ±0.4 kJ/mol):

conformer: shape, energy above the lowest (kJ/mol)
- 1: C1-O2-C3-O4 1°; O2-C3-C5-C6 171°; C7-C8-Si9-C10 175°, 0.0
- 2: C1-O2-C3-O4 -1°; O2-C3-C5-C6 33°; C7-C8-Si9-C10 -172°, 1.2
- 3: C1-O2-C3-O4 0°; O2-C3-C5-C6 -26°; C7-C8-Si9-C10 -76°, 2.0
- 4: C1-O2-C3-O4 -1°; O2-C3-C5-C6 -11°; C7-C8-Si9-C10 175°, 2.5